**Calculated conformers (isolated molecules, atoms numbered as in the SMILES, hydrogens last, ±0.1 kcal/mol)**

**FC(F)/C=C(/c1ccccc1)C1CC1**

{"conformer": "1", "shape": "F1-C2-C4-C5 -112°; C4-C5-C6-C7 147°; C4-C5-C12-C13 128°", "energy_above_the_lowest_kcal_per_mol": 0.00}
{"conformer": "2", "shape": "F1-C2-C4-C5 -128°; C4-C5-C6-C7 93°; C4-C5-C12-C13 142°", "energy_above_the_lowest_kcal_per_mol": 0.63}
{"conformer": "3", "shape": "F1-C2-C4-C5 40°; C4-C5-C6-C7 -37°; C4-C5-C12-C13 68°", "energy_above_the_lowest_kcal_per_mol": 2.82}

**FC(F)/C=C(\c1ccccc1)C1CC1**

{"conformer": "1", "shape": "F1-C2-C4-C5 -137°; C4-C5-C6-C7 134°; C4-C5-C12-C13 -85°", "energy_above_the_lowest_kcal_per_mol": 0.00}
{"conformer": "2", "shape": "F1-C2-C4-C5 -138°; C4-C5-C6-C7 126°; C4-C5-C12-C13 22°", "energy_above_the_lowest_kcal_per_mol": 0.82}
{"conformer": "3", "shape": "F1-C2-C4-C5 -138°; C4-C5-C6-C7 124°; C4-C5-C12-C13 16°", "energy_above_the_lowest_kcal_per_mol": 0.83}
{"conformer": "4", "shape": "F1-C2-C4-C5 29°; C4-C5-C6-C7 -133°; C4-C5-C12-C13 86°", "energy_above_the_lowest_kcal_per_mol": 4.02}

**C=Cn1cnc2ncc(S(N)(=O)=O)cc21**

{"conformer": "1", "shape": "C1-C2-N3-C4 165°; C8-C9-S10-N11 79°; C9-S10-N11-H21 112°", "energy_above_the_lowest_kcal_per_mol": 0.00}
{"conformer": "2", "shape": "C1-C2-N3-C4 -166°; C8-C9-S10-N11 -78°; C9-S10-N11-H21 -65°", "energy_above_the_lowest_kcal_per_mol": 0.05}
{"conformer": "3", "shape": "C1-C2-N3-C4 -20°; C8-C9-S10-N11 77°; C9-S10-N11-H21 -69°", "energy_above_the_lowest_kcal_per_mol": 0.31}
{"conformer": "4", "shape": "C1-C2-N3-C4 -3°; C8-C9-S10-N11 84°; C9-S10-N11-H21 117°", "energy_above_the_lowest_kcal_per_mol": 0.35}
{"conformer": "5", "shape": "C1-C2-N3-C4 -11°; C8-C9-S10-N11 77°; C9-S10-N11-H21 -68°", "energy_above_the_lowest_kcal_per_mol": 0.36}

**c1cc(NCc2cnn[nH]2)ccn1**

{"conformer": "1", "shape": "C2-C3-N4-C5 19°; C3-N4-C5-C6 -82°; N4-C5-C6-C7 159°", "energy_above_the_lowest_kcal_per_mol": 0.00}
{"conformer": "2", "shape": "C2-C3-N4-C5 -160°; C3-N4-C5-C6 73°; N4-C5-C6-C7 124°", "energy_above_the_lowest_kcal_per_mol": 0.36}
{"conformer": "3", "shape": "C2-C3-N4-C5 -17°; C3-N4-C5-C6 179°; N4-C5-C6-C7 128°", "energy_above_the_lowest_kcal_per_mol": 0.74}
{"conformer": "4", "shape": "C2-C3-N4-C5 -17°; C3-N4-C5-C6 83°; N4-C5-C6-C7 13°", "energy_above_the_lowest_kcal_per_mol": 1.98}
{"conformer": "5", "shape": "C2-C3-N4-C5 -166°; C3-N4-C5-C6 174°; N4-C5-C6-C7 66°", "energy_above_the_lowest_kcal_per_mol": 2.19}

**O=CCC(=O)C1CCC1**

{"conformer": "1", "shape": "O1-C2-C3-C4 126°; C2-C3-C4-O5 66°; C3-C4-C6-C7 171°", "energy_above_the_lowest_kcal_per_mol": 0.00}
{"conformer": "2", "shape": "O1-C2-C3-C4 129°; C2-C3-C4-O5 57°; C3-C4-C6-C7 174°", "energy_above_the_lowest_kcal_per_mol": 0.16}
{"conformer": "3", "shape": "O1-C2-C3-C4 -7°; C2-C3-C4-O5 -106°; C3-C4-C6-C7 74°", "energy_above_the_lowest_kcal_per_mol": 0.57}
{"conformer": "4", "shape": "O1-C2-C3-C4 126°; C2-C3-C4-O5 3°; C3-C4-C6-C7 122°", "energy_above_the_lowest_kcal_per_mol": 0.99}

**CO[C@@](C)(O)C=O**

{"conformer": "1", "shape": "C1-O2-C3-C4 -171°; O2-C3-O5-H14 110°; O2-C3-C6-O7 -118°; hydrogen bond O5-H···O7 2.05 Å", "energy_above_the_lowest_kcal_per_mol": 0.00}
{"conformer": "2", "shape": "C1-O2-C3-C4 -62°; O2-C3-O5-H14 93°; O2-C3-C6-O7 -115°; hydrogen bond O5-H···O7 2.10 Å", "energy_above_the_lowest_kcal_per_mol": 0.70}
{"conformer": "3", "shape": "C1-O2-C3-C4 -53°; O2-C3-O5-H14 51°; O2-C3-C6-O7 130°", "energy_above_the_lowest_kcal_per_mol": 2.62}
{"conformer": "4", "shape": "C1-O2-C3-C4 176°; O2-C3-O5-H14 -64°; O2-C3-C6-O7 31°", "energy_above_the_lowest_kcal_per_mol": 2.94}
{"conformer": "5", "shape": "C1-O2-C3-C4 53°; O2-C3-O5-H14 35°; O2-C3-C6-O7 109°", "energy_above_the_lowest_kcal_per_mol": 3.74}